Calculated geometry and vibrations of C=C[C@@H](N/C=C/c1ccc(F)cc1)[Si](C)(C)C, C14H20FNSi (isolated molecules, Å, at the energy minimum)

37
C=C[C@@H](N/C=C/c1ccc(F)cc1)[Si](C)(C)C
H -0.7449 -1.4794 0.0298
H 0.8795 3.8093 1.2054
C 3.3434 1.8261 0.4091
H 0.4559 3.2265 2.8123
C 2.7326 0.8853 3.2605
N 0.0492 1.0903 -0.1377
H 4.1516 2.4708 0.7579
C 0.6580 0.5198 1.0472
H 3.0743 -0.1331 3.0699
Si 2.0228 1.6616 1.7209
H -1.9931 1.2660 1.3881
C -2.1467 -2.2782 -4.2735
H 3.5884 1.4596 3.6183
C -0.5433 0.2851 -1.0900
H -3.4921 -4.6129 -2.2206
H -0.9015 -0.6603 -3.6656
H -0.7591 0.8006 -2.0179
H -2.0972 -2.0462 -5.3271
H 1.1622 -0.4227 0.7775
F -3.4958 -4.1416 -4.7626
C 1.2758 3.3276 2.1007
C -0.8926 -1.0040 -0.9312
H 0.4678 1.9240 -0.5082
H -2.2333 0.4022 3.0119
H 3.7738 0.8553 0.1605
H 1.9961 0.8504 4.0635
C -1.4881 -1.5036 -3.3280
C -0.3339 0.2103 2.1327
H -2.3263 -3.2081 -0.5343
C -2.8611 -3.3837 -3.8482
H 2.0216 3.9968 2.5323
H 0.0429 -0.4154 2.9356
C -2.2715 -2.9468 -1.5827
C -1.5886 0.6555 2.1834
C -1.5494 -1.8097 -1.9623
C -2.9307 -3.7390 -2.5153
H 2.9534 2.2619 -0.5120

Vibrational wavenumbers, cm⁻¹: 22, 25, 28, 61, 76, 87, 114, 133, 136, 150, 161, 169, 188, 196, 209, 214, 242, 286, 303, 331, 354, 366, 401, 422, 427, 470, 524, 556, 606, 640, 646, 662, 680, 701, 704, 721, 734, 768, 794, 809, 823, 830, 853, 865, 866, 875, 902, 929, 935, 951, 957, 970, 1012, 1024, 1032, 1110, 1117, 1170, 1177, 1210, 1259, 1270, 1291, 1292, 1299, 1303, 1318, 1322, 1343, 1346, 1364, 1438, 1445, 1456, 1458, 1460, 1468, 1471, 1476, 1523, 1551, 1634, 1656, 1681, 1705, 2935, 3027, 3028, 3029, 3106, 3108, 3110, 3113, 3117, 3118, 3142, 3156, 3169, 3177, 3181, 3186, 3212, 3214, 3246, 3632
Zero-point energy: 8.279 eV
Entropy at 298.15 K (vibrations below 60 cm^-1 counted as 60): 611.7 J/(mol K)
Rotational constants (GHz): 1.123, 0.142, 0.135